Geometry and vibrations (calculated, isolated molecules, Å, at the energy minimum)

**COC(=O)c1cccc(NCc2cccc(P(C)C)c2)c1, C17H20NO2P**

41
C17H20NO2P
O 1.8541 4.1751 -1.1443
C -2.8929 -0.7214 1.2288
N -2.1674 0.5167 1.3925
C -0.6408 -4.1110 -0.1936
C 2.0434 -1.4163 -0.9715
C -1.4849 1.0986 0.3330
C -0.0894 2.3416 -1.7724
C -2.7489 -3.0587 0.3075
C -1.7805 0.7916 -0.9999
C -2.0329 -4.1558 -0.1489
H 3.6960 4.6143 -0.2952
H 1.8321 -1.2785 1.9096
C -0.6968 -1.8834 0.7036
H 2.4971 5.9131 -0.2103
P 1.8668 -2.9272 0.0642
H 0.4532 2.8180 -2.5732
C 0.2117 2.6419 -0.4436
C 0.0414 -2.9713 0.2274
H -2.5559 -5.0418 -0.4812
C 1.2801 3.6072 -0.0726
C -0.4771 2.0299 0.5955
H -0.2156 2.2872 1.6140
H 1.5247 -0.5536 -0.5491
H 2.1365 -2.9334 2.4790
C 2.3470 -2.2140 1.6893
H 3.4204 -2.0252 1.6780
H -0.0801 -4.9591 -0.5641
H -2.5353 0.0554 -1.2351
C -2.0840 -1.9099 0.7415
H -3.3389 -0.9583 2.1951
H -1.3306 1.1592 -3.0549
C -1.0892 1.4148 -2.0327
H 3.2366 5.4924 -1.7815
O 1.6068 3.8607 1.0618
H -3.8317 -3.0895 0.3245
H 1.6445 -1.6131 -1.9656
H -3.7273 -0.5593 0.5428
H -0.1804 -0.9876 1.0219
H 3.1031 -1.1805 -1.0705
C 2.8896 5.1103 -0.8286
H -1.7045 0.6209 2.2787

Vibrational wavenumbers, cm⁻¹: 14, 16, 32, 36, 44, 95, 101, 111, 128, 160, 183, 192, 201, 206, 212, 236, 248, 267, 278, 286, 343, 349, 379, 406, 436, 437, 444, 468, 520, 531, 558, 588, 645, 676, 686, 699, 701, 709, 722, 766, 787, 805, 816, 827, 871, 887, 888, 898, 912, 915, 926, 933, 967, 990, 998, 1009, 1015, 1016, 1030, 1096, 1113, 1123, 1138, 1148, 1186, 1187, 1191, 1219, 1225, 1258, 1290, 1293, 1316, 1323, 1328, 1346, 1349, 1356, 1380, 1447, 1454, 1463, 1466, 1476, 1478, 1480, 1493, 1496, 1508, 1511, 1528, 1549, 1622, 1636, 1644, 1661, 1774, 3022, 3029, 3036, 3065, 3084, 3109, 3114, 3126, 3129, 3147, 3164, 3178, 3179, 3182, 3183, 3188, 3197, 3206, 3230, 3621
Zero-point energy: 210.6 kcal/mol
Entropy at 298.15 K (vibrations below 60 cm^-1 counted as 60): 629.4 J/(mol K)
Rotational constants (GHz): 0.439, 0.171, 0.143

**C=C[C@@H]1CC[C@@]2(N(C(C)=O)C(=O)OC)C[C@@H](O)CC[C@H]2[C@@H]1C(F)F, C17H25F2NO4**

49
C17H25F2NO4
H -4.7628 -0.7841 1.5097
C -0.1827 1.3196 1.0543
H -3.4770 -0.8375 -0.3713
H -1.3865 -0.6893 -1.4293
H -4.2637 1.4517 -1.0409
C -3.4479 0.0123 0.3147
H 0.6252 -3.6651 1.6687
H -1.6902 2.3090 -1.3908
O 0.9067 -0.6854 2.7931
C 0.2632 0.6286 -1.7589
H 1.8868 -0.7256 -1.1013
O 2.1472 -1.6158 1.1732
H 2.1308 2.3661 -2.9081
C 1.0105 -1.1179 1.6767
H 4.2737 2.7122 -1.8780
H 1.5457 2.5641 0.8227
C 1.2287 -0.5325 -1.9451
C -0.5251 -2.3984 0.3342
C -1.0448 0.2574 -1.0250
H -0.0251 0.9018 -2.7796
C 2.2312 2.2289 -1.8371
H -3.3039 2.1192 0.2639
H 3.5935 2.2925 -0.2173
H 2.9214 -2.3303 2.9641
C 0.3000 -3.6259 0.6301
H 4.0430 -2.1591 1.5822
C 3.4252 2.4191 -1.2776
O -4.6490 0.0641 1.0763
C 3.2184 -1.7097 2.1226
C 0.9697 1.8443 -1.1167
H 1.1826 -3.6465 -0.0041
H -0.3286 -4.4824 0.4135
C -3.3536 1.3039 -0.4618
F 2.0157 -0.2937 -3.0344
H 1.8915 0.8734 0.5742
H -2.4240 1.0970 -2.4030
H -0.8798 2.1405 0.8680
O -1.6083 -2.4927 -0.2030
H 3.4845 -0.7202 2.4838
C 1.1453 1.6491 0.3837
C -2.2388 -0.1090 1.2293
H 0.2822 2.6867 -1.2469
H -0.0705 1.2462 2.1328
F 0.5602 -1.6885 -2.2224
N -0.0222 -1.1518 0.7162
H -2.3389 0.6671 1.9918
H -2.2617 -1.0687 1.7429
C -2.1201 1.3076 -1.3767
C -0.8777 0.0677 0.5064

Vibrational wavenumbers, cm⁻¹: 43, 52, 62, 76, 81, 89, 104, 111, 118, 131, 153, 163, 180, 181, 205, 209, 224, 233, 247, 260, 273, 288, 298, 314, 322, 347, 380, 402, 414, 427, 437, 464, 488, 497, 522, 544, 556, 580, 595, 604, 632, 658, 698, 727, 758, 796, 816, 823, 853, 902, 919, 930, 945, 962, 969, 977, 996, 1002, 1018, 1028, 1046, 1056, 1064, 1069, 1075, 1092, 1099, 1107, 1118, 1126, 1131, 1145, 1163, 1177, 1185, 1187, 1202, 1219, 1226, 1254, 1266, 1281, 1288, 1293, 1313, 1322, 1327, 1336, 1341, 1346, 1351, 1352, 1354, 1377, 1395, 1399, 1405, 1409, 1411, 1420, 1453, 1458, 1461, 1474, 1481, 1491, 1493, 1495, 1497, 1504, 1506, 1509, 1522, 1690, 1745, 1798, 3012, 3026, 3034, 3039, 3040, 3047, 3048, 3055, 3060, 3066, 3082, 3085, 3103, 3107, 3127, 3132, 3140, 3144, 3149, 3150, 3158, 3174, 3184, 3240, 3840
Zero-point energy: 259.7 kcal/mol
Entropy at 298.15 K (vibrations below 60 cm^-1 counted as 60): 669.0 J/(mol K)
Rotational constants (GHz): 0.303, 0.235, 0.191

**C=C[C@@H]1CC[C@@]2(N(C(C)=O)C(=O)OC)C[C@H](O)CC[C@@H]2[C@@H]1C(F)F, C17H25F2NO4**

49
C17H25F2NO4
H 0.8178 -0.1991 3.0124
H -1.4176 -3.6385 -1.7804
H 0.2441 5.1524 -0.8400
C -2.2072 0.3499 1.6223
C -0.9421 -1.3815 2.9757
H 0.3268 -3.6944 -1.4650
C 0.3212 2.4178 -0.5250
O 2.3402 -2.3415 0.2903
H 3.9456 -1.7116 -1.6722
N 0.3051 -1.2976 -0.1541
C -0.5135 -3.0448 -1.7050
H -1.7217 2.4878 0.0802
O -1.9040 -1.8245 -0.2360
C -1.9483 -0.2373 3.0073
H -0.3135 -2.5571 -2.6559
C -0.8840 0.7695 0.9719
C 0.2754 4.5927 -1.7662
H -0.4693 1.4603 1.7213
C 1.4860 1.4272 -0.5521
O -1.4833 -2.5510 2.3932
H -1.8612 2.0391 -2.2037
C -1.0261 1.7061 -0.2459
H -2.8146 1.2527 1.7278
H -2.8767 -0.5985 3.4495
H -2.7666 -0.3370 1.0024
H 0.2814 5.1572 -2.6874
H 1.0592 -1.7785 2.2802
F -2.8861 0.6386 -1.2621
H 2.4481 -0.0163 0.7501
H -1.8316 -2.3238 1.5213
H 3.1746 -1.9781 -3.2628
C 0.2855 -0.2654 0.9486
F -0.9322 0.2945 -2.1944
H 2.4162 1.9874 -0.6650
H 0.4776 3.0892 0.3258
C 1.5929 -1.8084 -0.4841
H 1.6266 1.2681 1.5832
C 0.3098 3.2606 -1.7659
H -1.5546 0.5455 3.6643
C -0.7701 -2.0045 -0.6406
C -1.6856 1.2121 -1.5163
H -0.7078 -1.6683 4.0025
C 0.3730 -0.9352 2.3357
H 1.3936 0.7797 -1.4244
C 3.1173 -2.1769 -2.1992
H 0.3532 2.7314 -2.7133
O 1.8750 -1.6014 -1.7713
H 3.1227 -3.2461 -2.0029
C 1.5488 0.5976 0.7254

Vibrational wavenumbers, cm⁻¹: 41, 53, 58, 67, 78, 96, 110, 111, 120, 148, 154, 162, 173, 187, 202, 214, 224, 246, 269, 292, 298, 309, 325, 335, 358, 378, 393, 405, 412, 428, 468, 475, 502, 538, 547, 556, 576, 590, 608, 626, 651, 697, 716, 731, 785, 812, 819, 826, 848, 864, 896, 898, 942, 952, 971, 977, 985, 990, 1018, 1025, 1035, 1044, 1063, 1067, 1080, 1084, 1105, 1112, 1120, 1132, 1143, 1148, 1167, 1180, 1186, 1202, 1218, 1226, 1229, 1242, 1277, 1283, 1292, 1308, 1318, 1323, 1329, 1340, 1354, 1357, 1372, 1373, 1383, 1391, 1398, 1403, 1409, 1413, 1419, 1428, 1451, 1456, 1466, 1473, 1475, 1481, 1488, 1496, 1499, 1501, 1507, 1511, 1523, 1690, 1737, 1798, 2953, 3008, 3011, 3020, 3024, 3037, 3047, 3052, 3055, 3060, 3066, 3088, 3092, 3101, 3108, 3116, 3134, 3140, 3143, 3150, 3175, 3184, 3193, 3234, 3703
Zero-point energy: 260.1 kcal/mol
Entropy at 298.15 K (vibrations below 60 cm^-1 counted as 60): 660.2 J/(mol K)
Rotational constants (GHz): 0.297, 0.254, 0.200